Calculated bond dissociation enthalpy by substituent (isolated molecules, 298.15 K, machine-learned potential, ±2 kJ/mol)

substituent,molecule,product,bond dissociation enthalpy (kJ/mol)
acetyl,CC(=O)C(C)(C)CCN,C[C](CCN)C(C)=O + [CH3],327.6
carboxy,CC(C)(CCN)C(=O)O,[CH3] + C[C](CCN)C(=O)O,334.0
methoxycarbonyl,COC(=O)C(C)(C)CCN,COC(=O)[C](C)CCN + [CH3],336.1
tert-butyl,CC(C)(C)C(C)(C)CCN,C[C](CCN)C(C)(C)C + [CH3],346.3
nitro,CC(C)(CCN)[N+](=O)[O-],[CH3] + C[C](CCN)[N+](=O)[O-],350.5
cyclopropyl,CC(C)(CCN)C1CC1,[CH3] + C[C](CCN)C1CC1,351.2
methoxy,COC(C)(C)CCN,CO[C](C)CCN + [CH3],354.8
ethyl,CCC(C)(C)CCN,CC[C](C)CCN + [CH3],359.6
methyl,CC(C)(C)CCN,[CH3] + C[C](C)CCN,361.3
acetoxy,CC(=O)OC(C)(C)CCN,C[C](CCN)OC(C)=O + [CH3],364.3
trifluoromethyl,CC(C)(CCN)C(F)(F)F,[CH3] + C[C](CCN)C(F)(F)F,364.7
aminomethyl,CC(C)(CN)CCN,[CH3] + C[C](CN)CCN,366.0